Computed conformers (isolated molecules, atoms numbered as in the SMILES, hydrogens last, machine-learned potential, ±0.4 kJ/mol):

C[C@H]([C@H]1COCS1)[C@@]12SCO[C@H]1CC[C@H]1CCNCC[C@H]12:

{"conformer": "1", "shape": "C1-C2-C3-C4 -47°; C1-C2-C8-S9 41°", "delta_e_kj_per_mol": 0.00}
{"conformer": "2", "shape": "C1-C2-C3-C4 -48°; C1-C2-C8-S9 55°", "delta_e_kj_per_mol": 1.81}
{"conformer": "3", "shape": "C1-C2-C3-C4 -48°; C1-C2-C8-S9 56°", "delta_e_kj_per_mol": 2.30}
{"conformer": "4", "shape": "C1-C2-C3-C4 -45°; C1-C2-C8-S9 107°", "delta_e_kj_per_mol": 8.90}
{"conformer": "5", "shape": "C1-C2-C3-C4 -28°; C1-C2-C8-S9 -63°", "delta_e_kj_per_mol": 15.54}

CC(C)C(=O)/C=C/[C@H](O)CN:

{"conformer": "1", "shape": "C1-C2-C4-O5 -28°; C2-C4-C6-C7 1°; C6-C7-C8-O9 7°; C7-C8-O9-H22 -88°; C7-C8-C10-N11 73°; hydrogen bond O9-H···N11 2.13 Å", "delta_e_kj_per_mol": 0.00}
{"conformer": "2", "shape": "C1-C2-C4-O5 13°; C2-C4-C6-C7 -171°; C6-C7-C8-O9 -131°; C7-C8-O9-H22 -157°; C7-C8-C10-N11 171°; hydrogen bond O9-H···N11 2.13 Å", "delta_e_kj_per_mol": 2.02}
{"conformer": "3", "shape": "C1-C2-C4-O5 -22°; C2-C4-C6-C7 -8°; C6-C7-C8-O9 140°; C7-C8-O9-H22 -87°; C7-C8-C10-N11 70°; hydrogen bond O9-H···N11 2.15 Å", "delta_e_kj_per_mol": 2.81}
{"conformer": "4", "shape": "C1-C2-C4-O5 19°; C2-C4-C6-C7 -175°; C6-C7-C8-O9 11°; C7-C8-O9-H22 64°; C7-C8-C10-N11 -176°", "delta_e_kj_per_mol": 6.00}
{"conformer": "5", "shape": "C1-C2-C4-O5 16°; C2-C4-C6-C7 -179°; C6-C7-C8-O9 2°; C7-C8-O9-H22 171°; C7-C8-C10-N11 62°", "delta_e_kj_per_mol": 6.95}

CC(C)C(=O)/C=C\[C@H](O)CN:

{"conformer": "1", "shape": "C1-C2-C4-O5 -104°; C2-C4-C6-C7 168°; C6-C7-C8-O9 -157°; C7-C8-O9-H22 -160°; C7-C8-C10-N11 173°; hydrogen bond O9-H···N11 2.16 Å", "delta_e_kj_per_mol": 0.00}
{"conformer": "2", "shape": "C1-C2-C4-O5 101°; C2-C4-C6-C7 -165°; C6-C7-C8-O9 -69°; C7-C8-O9-H22 71°; C7-C8-C10-N11 -179°; hydrogen bond O9-H···O5 1.95 Å", "delta_e_kj_per_mol": 4.45}
{"conformer": "3", "shape": "C1-C2-C4-O5 -104°; C2-C4-C6-C7 168°; C6-C7-C8-O9 -154°; C7-C8-O9-H22 -86°; C7-C8-C10-N11 68°; hydrogen bond O9-H···N11 2.16 Å", "delta_e_kj_per_mol": 5.33}
{"conformer": "4", "shape": "C1-C2-C4-O5 -22°; C2-C4-C6-C7 -165°; C6-C7-C8-O9 -65°; C7-C8-O9-H22 69°; C7-C8-C10-N11 -60°; hydrogen bond O9-H···O5 1.92 Å", "delta_e_kj_per_mol": 6.21}
{"conformer": "5", "shape": "C1-C2-C4-O5 109°; C2-C4-C6-C7 -161°; C6-C7-C8-O9 -71°; C7-C8-O9-H22 70°; C7-C8-C10-N11 -179°; hydrogen bond O9-H···O5 1.96 Å", "delta_e_kj_per_mol": 7.85}

O=[N+]([O-])c1ccc(/C=N/CC(F)(F)F)cc1:

{"conformer": "1", "shape": "O1-N2-C4-C5 -2°; C6-C7-C8-N9 0°; C8-N9-C10-C11 124°; N9-C10-C11-F12 -180°", "delta_e_kj_per_mol": 0.00}
{"conformer": "2", "shape": "O1-N2-C4-C5 -180°; C6-C7-C8-N9 0°; C8-N9-C10-C11 180°; N9-C10-C11-F12 -60°", "delta_e_kj_per_mol": 5.45}

N#CCC(=C=O)C=O:

{"conformer": "1", "shape": "C2-C3-C4-C5 -90°; C3-C4-C7-O8 1°", "delta_e_kj_per_mol": 0.00}
{"conformer": "2", "shape": "C2-C3-C4-C5 -105°; C3-C4-C7-O8 180°", "delta_e_kj_per_mol": 10.69}

CC(=O)N1CCC([N+](=O)[O-])CC1:

{"conformer": "1", "shape": "C1-C2-N4-C5 13°; C6-C7-N8-O9 -125°", "delta_e_kj_per_mol": 0.00}
{"conformer": "2", "shape": "C1-C2-N4-C5 -174°; C6-C7-N8-O9 -121°", "delta_e_kj_per_mol": 0.51}
{"conformer": "3", "shape": "C1-C2-N4-C5 -177°; C6-C7-N8-O9 -89°", "delta_e_kj_per_mol": 15.41}
{"conformer": "4", "shape": "C1-C2-N4-C5 178°; C6-C7-N8-O9 -62°", "delta_e_kj_per_mol": 19.49}